## Reaction thermochemistry (calculated, gas phase, 298.15 K, ±0.6 kcal/mol)

reaction	type	ΔH (kcal/mol)
CC(C)C=C[N+](=O)[O-] + O -> CC(C)C(O)C[N+](=O)[O-]	addition of water to the C=C bond	-11.5
CC(C)C=C[N+](=O)[O-] + BrBr -> CC(C)C(Br)C(Br)[N+](=O)[O-]	addition of bromine to the C=C bond	-22.5
CC(C)C=C[N+](=O)[O-] + [H][H] -> CC(C)CC[N+](=O)[O-]	hydrogenation of the C=C bond	-29.7
CC(C)C=C[N+](=O)[O-] + Br -> CC(C)C(Br)C[N+](=O)[O-]	addition of hydrogen bromide to the C=C bond	-16.5